Calculated bond dissociation enthalpies (isolated molecules, 298.15 K, machine-learned potential, ±0.5 kcal/mol)

NC(C(=O)O)C(=O)NC[N+](=O)[O-]

bond	radicals formed	bond dissociation enthalpy (kcal/mol)
C-N	[NH2] (amino radical) + O=C(O)[CH]C(=O)NC[N+](=O)[O-]	82.5
C-C	N[CH]C(=O)NC[N+](=O)[O-] + O=[C]O	76.0
C-O	NC([C]=O)C(=O)NC[N+](=O)[O-] + [OH] (hydroxyl radical)	113.7
C-C	N[CH]C(=O)O + O=[C]NC[N+](=O)[O-]	74.0
C-N	NC([C]=O)C(=O)O + [NH]C[N+](=O)[O-]	102.2
C-N	[NH]C(=O)C(N)C(=O)O + [CH2][N+](=O)[O-]	99.0
N-H	[NH]C(C(=O)O)C(=O)NC[N+](=O)[O-] + [H] (hydrogen atom)	102.4
C-H	N[C](C(=O)O)C(=O)NC[N+](=O)[O-] + [H] (hydrogen atom)	75.7
O-H	NC(C([O])=O)C(=O)NC[N+](=O)[O-] + [H] (hydrogen atom)	114.1
N-H	NC(C(=O)O)C(=O)[N]C[N+](=O)[O-] + [H] (hydrogen atom)	116.4
C-H	NC(C(=O)O)C(=O)N[CH][N+](=O)[O-] + [H] (hydrogen atom)	90.5
C-N	[CH2]NC(=O)C(N)C(=O)O + O=[N+][O-]	53.9

CP(C)N1CCCO1

bond	radicals formed	bond dissociation enthalpy (kcal/mol)
C-P	[CH3] (methyl radical) + C[P]N1CCCO1	70.9
N-P	C[P]C + C1C[N]OC1	55.3
C-H	[CH2]P(C)N1CCCO1 + [H] (hydrogen atom)	98.9
C-H	CP(C)N1[CH]CCO1 + [H] (hydrogen atom)	90.5
C-H	CP(C)N1C[CH]CO1 + [H] (hydrogen atom)	100.2
C-H	CP(C)N1CC[CH]O1 + [H] (hydrogen atom)	92.9